Computed conformers (isolated molecules, atoms numbered as in the SMILES, hydrogens last, ±0.1 kcal/mol)

C1CC[C@@H](CN[C@H]2CCCSC2)[C@@H]2CCCC[C@@H]2NC1

{"conformer": "1", "shape": "C3-C4-C5-N6 -53°; C4-C5-N6-C7 -174°; C5-N6-C7-C8 162°; N6 on C7 equatorial; C4 on C13 axial; N19 on C18 equatorial", "relative_energy_kcal_per_mol": 0.00}
{"conformer": "2", "shape": "C3-C4-C5-N6 -144°; C4-C5-N6-C7 73°; C5-N6-C7-C8 68°; N6 on C7 equatorial; C4 on C13 axial; N19 on C18 equatorial", "relative_energy_kcal_per_mol": 1.25}
{"conformer": "3", "shape": "C3-C4-C5-N6 -62°; C4-C5-N6-C7 165°; C5-N6-C7-C8 157°; N6 on C7 equatorial; C4 on C13 axial; N19 on C18 equatorial", "relative_energy_kcal_per_mol": 1.29}
{"conformer": "4", "shape": "C3-C4-C5-N6 -64°; C4-C5-N6-C7 -64°; C5-N6-C7-C8 107°; N6 on C7 equatorial; C4 on C13 axial; N19 on C18 equatorial", "relative_energy_kcal_per_mol": 1.45}
{"conformer": "5", "shape": "C3-C4-C5-N6 -58°; C4-C5-N6-C7 169°; C5-N6-C7-C8 -73°; N6 on C7 equatorial; C4 on C13 axial; N19 on C18 equatorial", "relative_energy_kcal_per_mol": 1.88}

C1CCC(CNc2nc3c([nH]2)SCC3)C1

{"conformer": "1", "shape": "C3-C4-C5-N6 60°; C4-C5-N6-C7 56°; C5-N6-C7-N8 -127°", "relative_energy_kcal_per_mol": 0.00}
{"conformer": "2", "shape": "C3-C4-C5-N6 -179°; C4-C5-N6-C7 -177°; C5-N6-C7-N8 9°", "relative_energy_kcal_per_mol": 0.44}
{"conformer": "3", "shape": "C3-C4-C5-N6 65°; C4-C5-N6-C7 80°; C5-N6-C7-N8 -4°", "relative_energy_kcal_per_mol": 0.60}
{"conformer": "4", "shape": "C3-C4-C5-N6 -180°; C4-C5-N6-C7 177°; C5-N6-C7-N8 132°", "relative_energy_kcal_per_mol": 0.81}
{"conformer": "5", "shape": "C3-C4-C5-N6 -172°; C4-C5-N6-C7 -172°; C5-N6-C7-N8 145°", "relative_energy_kcal_per_mol": 1.17}

C1CCC(CNc2nnno2)CC1

{"conformer": "1", "shape": "C3-C4-C5-N6 63°; C4-C5-N6-C7 77°; C5-N6-C7-N8 10°; C5 on C4 equatorial", "relative_energy_kcal_per_mol": 0.00}
{"conformer": "2", "shape": "C3-C4-C5-N6 -177°; C4-C5-N6-C7 71°; C5-N6-C7-N8 -166°; C5 on C4 equatorial", "relative_energy_kcal_per_mol": 0.56}
{"conformer": "3", "shape": "C3-C4-C5-N6 -62°; C4-C5-N6-C7 -99°; C5-N6-C7-N8 -3°; C5 on C4 equatorial", "relative_energy_kcal_per_mol": 0.61}
{"conformer": "4", "shape": "C3-C4-C5-N6 172°; C4-C5-N6-C7 167°; C5-N6-C7-N8 167°; C5 on C4 equatorial", "relative_energy_kcal_per_mol": 1.37}

C1CCC(CO[C@@]23CCC[C@@H](C[C@@H]4CCCNC4)[C@@H]2C3)CC1

{"conformer": "1", "shape": "C3-C4-C5-O6 -63°; C4-C5-O6-C7 169°; C5-O6-C7-C8 68°; C10-C11-C12-C13 51°; C11-C12-C13-C14 -176°", "relative_energy_kcal_per_mol": 0.00}
{"conformer": "2", "shape": "C3-C4-C5-O6 63°; C4-C5-O6-C7 -179°; C5-O6-C7-C8 74°; C10-C11-C12-C13 -58°; C11-C12-C13-C14 -67°", "relative_energy_kcal_per_mol": 0.38}
{"conformer": "3", "shape": "C3-C4-C5-O6 -175°; C4-C5-O6-C7 177°; C5-O6-C7-C8 71°; C10-C11-C12-C13 -54°; C11-C12-C13-C14 -55°", "relative_energy_kcal_per_mol": 0.83}
{"conformer": "4", "shape": "C3-C4-C5-O6 178°; C4-C5-O6-C7 76°; C5-O6-C7-C8 63°; C10-C11-C12-C13 -172°; C11-C12-C13-C14 177°", "relative_energy_kcal_per_mol": 1.52}
{"conformer": "5", "shape": "C3-C4-C5-O6 -66°; C4-C5-O6-C7 -174°; C5-O6-C7-C8 -66°; C10-C11-C12-C13 -63°; C11-C12-C13-C14 -60°", "relative_energy_kcal_per_mol": 2.60}